## Isomers (computed, gas phase, 298.15 K, ±0.4 kcal/mol)

### C18H22O3S

| isomer | enthalpy above the lowest of these (kcal/mol) |
| --- | --- |
| CS(=O)(=O)C#Cc1ccccc1OC[C@@H]1CC[C@H]2CCC[C@H]21 | 0.0 |
| CS(=O)(=O)C#Cc1ccccc1OC[C@@H]1CC[C@@H]2CCC[C@@H]21 | 0.4 |
| CS(=O)(=O)C#Cc1ccccc1OC[C@@H]1CC[C@@H]2CCC[C@H]21 | 7.0 |
| CS(=O)(=O)C#Cc1ccccc1OC[C@@H]1CC[C@H]2CCC[C@@H]21 | 7.2 |

### C9H15OPSi

| isomer | enthalpy above the lowest of these (kcal/mol) |
| --- | --- |
| CP(C)C[SiH2]Oc1ccccc1 | 0.0 |
| CP(C)CO[SiH2]c1ccccc1 | 8.4 |